## Electron affinities of radicals (computed, isolated molecules, 298.15 K, machine-learned potential, ±2 kJ/mol)

radical: anion | electron affinity (kJ/mol)
C=C[CH]C(=O)OC=C: C=C[CH-]C(=O)OC=C | 198
C=CCC[C](C(=O)O)c1ccc(C(F)(F)F)cc1: C=CCC[C-](C(=O)O)c1ccc(C(F)(F)F)cc1 | 245
C=CCCC(C([O])=O)c1ccc(C(F)(F)F)cc1: C=CCCC(C(=O)[O-])c1ccc(C(F)(F)F)cc1 | 379
[CH2]C(=O)NCNCCc1ccccc1: [CH2-]C(=O)NCNCCc1ccccc1 | 179
CC(=O)[N]CNCCc1ccccc1: CC(=O)[N-]CNCCc1ccccc1 | 280
CC(=O)NC[N]CCc1ccccc1: CC(=O)NC[N-]CCc1ccccc1 | 143